## Calculated bond lengths and angles (gas phase, atoms numbered as in the SMILES, hydrogens last)

### CC(C)CC(=O)Cc1cccs1

| bond | length (Å) |
| --- | --- |
| C1-C2 | 1.524 |
| C2-C3 | 1.523 |
| C2-C4 | 1.523 |
| C4-C5 | 1.512 |
| C5=O6 | 1.211 |
| C5-C7 | 1.521 |
| C7-C8 | 1.501 |
| C8:C9 | 1.369 |
| C9:C10 | 1.422 |
| C10:C11 | 1.366 |
| C11:S12 | 1.711 |
| S12:C8 | 1.718 |

| angle | value (degrees) |
| --- | --- |
| C1-C2-C3 | 110.8 |
| C1-C2-C4 | 110.7 |
| C3-C2-C4 | 110.1 |
| C2-C4-C5 | 114.3 |
| C4-C5-O6 | 122.8 |
| C4-C5-C7 | 116.4 |
| O6-C5-C7 | 120.9 |
| C5-C7-C8 | 109.0 |
| C7-C8-C9 | 127.4 |
| C7-C8-S12 | 121.7 |
| C9-C8-S12 | 110.8 |
| C8-C9-C10 | 112.9 |
| C9-C10-C11 | 112.5 |
| C10-C11-S12 | 111.3 |

### O=C(Nc1ccc2ccccc2c1)[C@@H]1COC[C@@H]2CCCCC[C@@H]21

| bond | length (Å) |
| --- | --- |
| O1=C2 | 1.217 |
| C2-N3 | 1.370 |
| N3-C4 | 1.405 |
| C4:C5 | 1.418 |
| C5:C6 | 1.371 |
| C6:C7 | 1.415 |
| C7:C8 | 1.416 |
| C8:C9 | 1.371 |
| C9:C10 | 1.414 |
| C10:C11 | 1.370 |
| C11:C12 | 1.418 |
| C12:C13 | 1.412 |
| C2-C14 | 1.517 |
| C14-C15 | 1.526 |
| C15-O16 | 1.415 |
| O16-C17 | 1.417 |
| C17-C18 | 1.521 |
| C18-C19 | 1.529 |
| C19-C20 | 1.529 |
| C20-C21 | 1.536 |
| C21-C22 | 1.528 |
| C22-C23 | 1.528 |
| C23-C24 | 1.532 |
| C13:C4 | 1.377 |
| C24-C14 | 1.548 |
| C12:C7 | 1.418 |
| C24-C18 | 1.536 |

| angle | value (degrees) |
| --- | --- |
| O1-C2-N3 | 124.2 |
| O1-C2-C14 | 122.7 |
| N3-C2-C14 | 113.1 |
| C2-N3-C4 | 129.6 |
| N3-C4-C5 | 122.4 |
| N3-C4-C13 | 117.6 |
| C5-C4-C13 | 120.0 |
| C4-C5-C6 | 119.4 |
| C5-C6-C7 | 121.9 |
| C6-C7-C8 | 122.3 |
| C6-C7-C12 | 118.4 |
| C8-C7-C12 | 119.2 |
| C7-C8-C9 | 120.7 |
| C8-C9-C10 | 120.1 |

### O=C(Nc1ccc2ccccc2c1)[C@@H]1COC[C@@H]2CCCCC[C@H]21

| bond | length (Å) |
| --- | --- |
| O1=C2 | 1.218 |
| C2-N3 | 1.368 |
| N3-C4 | 1.406 |
| C4:C5 | 1.419 |
| C5:C6 | 1.366 |
| C6:C7 | 1.417 |
| C7:C8 | 1.415 |
| C8:C9 | 1.371 |
| C9:C10 | 1.413 |
| C10:C11 | 1.371 |
| C11:C12 | 1.417 |
| C12:C13 | 1.418 |
| C2-C14 | 1.516 |
| C14-C15 | 1.532 |
| C15-O16 | 1.410 |
| O16-C17 | 1.416 |
| C17-C18 | 1.521 |
| C18-C19 | 1.530 |
| C19-C20 | 1.527 |
| C20-C21 | 1.526 |
| C21-C22 | 1.530 |
| C22-C23 | 1.531 |
| C23-C24 | 1.538 |
| C13:C4 | 1.375 |
| C24-C14 | 1.535 |
| C12:C7 | 1.417 |
| C24-C18 | 1.529 |

| angle | value (degrees) |
| --- | --- |
| O1-C2-N3 | 123.8 |
| O1-C2-C14 | 121.5 |
| N3-C2-C14 | 114.7 |
| C2-N3-C4 | 128.5 |
| N3-C4-C5 | 115.9 |
| N3-C4-C13 | 124.0 |
| C5-C4-C13 | 120.1 |
| C4-C5-C6 | 120.8 |
| C5-C6-C7 | 120.7 |
| C6-C7-C8 | 122.1 |
| C6-C7-C12 | 118.4 |
| C8-C7-C12 | 119.5 |
| C7-C8-C9 | 120.6 |
| C8-C9-C10 | 120.1 |